Calculated forces (hartree/bohr, ±0.00018) and positions (bohr), distorted molecules. Atoms in the order of the SMILES, hydrogens last

COC/N=C\[SiH3]:

Energy above the relaxed shape: 0.1517 hartree

atom  Fx (hartree/bohr)  Fy (hartree/bohr)  Fz (hartree/bohr)  x (bohr)  y (bohr)  z (bohr)
C1    0.0688             0.0006             -0.0497            2.076     -0.497    -2.592
O2    0.0104             -0.0288            0.0241             -0.254    -1.109    -1.666
C3    0.0374             -0.0648            -0.1473            -2.218    0.754     -1.715
N4    0.0280             0.0509             0.1574             -2.213    2.631     -0.082
C5    -0.0397            -0.1687            -0.2851            -1.012    2.251     2.298
Si6   -0.0176            -0.0342            0.0285             0.213     -0.960    3.209
H7    -0.0286            -0.0051            0.0377             2.415     -0.233    -4.811
H8    -0.0319            0.0173             0.0076             3.601     -2.012    -2.264
H9    0.0011             0.0043             0.0070             2.813     1.259     -1.834
H10   0.0004             0.0490             0.0092             -3.750    -0.793    -1.937
H11   -0.0395            -0.0144            0.0620             -1.516    1.654     -4.059
H12   -0.0068            0.1682             0.1783             -0.951    3.177     3.694
H13   0.0023             0.0010             -0.0054            2.805     -1.654    2.543
H14   -0.0035            0.0021             -0.0311            0.348     -0.846    6.242
H15   0.0193             0.0226             0.0067             -1.741    -3.133    2.599

C=C(CO/C=C\c1ccco1)OC(C)=O:

Energy above the relaxed shape: 0.3417 hartree

atom  Fx (hartree/bohr)  Fy (hartree/bohr)  Fz (hartree/bohr)  x (bohr)  y (bohr)  z (bohr)
C1    0.0747             0.0135             0.0271             -1.383    7.236     0.468
C2    0.0769             0.0382             -0.0092            -1.383    4.761     0.766
C3    -0.1634            -0.0728            -0.0515            -2.882    3.374     -0.765
O4    -0.1103            -0.0061            0.1479             -2.072    1.020     -1.665
C5    0.1615             -0.0071            -0.1578            -0.686    1.035     -3.435
C6    0.0280             0.0175             -0.0267            1.003     -0.913    -3.912
C7    -0.1124            0.0268             -0.0309            1.461     -3.255    -2.346
C8    0.1327             -0.0582            0.0232             -0.411    -4.354    -0.896
C9    -0.1161            0.1518             -0.0242            0.995     -6.824    0.119
C10   0.1736             0.0094             -0.1651            2.546     -7.260    -1.522
O11   0.0682             -0.0458            0.0033             2.833     -5.068    -3.242
O12   -0.0333            0.0273             0.0299             0.601     3.254     1.780
C13   -0.1218            -0.0263            0.0479             -0.190    1.779     3.676
C14   -0.0567            -0.1251            0.0422             1.987     0.197     4.474
O15   0.1695             0.0228             -0.0535            -2.807    1.522     4.495
H16   -0.0496            0.0099             -0.0242            0.466     7.952     1.505
H17   0.0078             0.0065             0.0260             -2.375    7.949     -1.232
H18   0.0335             -0.0102            0.0344             -4.067    4.348     -2.405
H19   -0.0041            0.0064             -0.0115            -4.353    2.687     0.582
H20   0.0005             -0.0306            0.0047             -0.576    2.895     -4.535
H21   -0.0234            -0.0095            0.0317             2.286     -0.589    -5.644
H22   -0.0878            0.0449             0.0454             -1.939    -3.579    -0.269
H23   -0.0550            -0.0974            0.1134             0.411     -7.985    1.302
H24   -0.0291            -0.0045            0.0190             4.262     -8.348    -2.102
H25   -0.0034            0.0233             0.0097             2.312     -1.305    2.977
H26   0.0094             0.0613             -0.0580            1.337     -1.632    6.438
H27   0.0300             0.0341             0.0069             3.716     0.709     5.218

COC/C=C/c1cccc(CN)c1:

Energy above the relaxed shape: 0.0285 hartree

atom  Fx (hartree/bohr)  Fy (hartree/bohr)  Fz (hartree/bohr)  x (bohr)  y (bohr)  z (bohr)
C1    0.0123             -0.0092            0.0383             -2.325    2.350     -7.567
O2    -0.0046            -0.0124            -0.0037            -2.637    4.802     -6.502
C3    0.0329             0.0030             -0.0246            -0.969    5.269     -4.465
C4    -0.0278            0.0108             -0.0065            -1.490    3.770     -2.174
C5    0.0321             -0.0011            -0.0063            0.142     2.179     -1.181
C6    -0.0608            0.0052             0.0393             -0.136    0.725     1.078
C7    0.0480             -0.0511            0.0166             -2.310    1.055     2.697
C8    -0.0767            0.0685             -0.0255            -2.507    -0.582    4.863
C9    0.0644             -0.0475            0.0093             -0.839    -2.369    5.366
C10   -0.0280            0.0168             0.0072             1.378     -2.690    3.872
C11   0.0093             0.0042             -0.0379            3.390     -4.563    4.619
N12   0.0154             -0.0391            0.0211             4.427     -5.733    2.228
C13   0.0590             -0.0281            -0.0096            1.561     -1.102    1.761
H14   0.0001             0.0184             -0.0133            -2.682    0.776     -6.161
H15   0.0094             0.0015             -0.0014            -0.414    2.086     -8.244
H16   -0.0204            0.0002             -0.0177            -3.538    2.170     -9.125
H17   -0.0019            0.0029             0.0045             -1.138    7.286     -4.140
H18   -0.0234            0.0014             0.0098             1.069     4.951     -5.137
H19   0.0070             -0.0021            0.0009             -3.405    4.013     -1.429
H20   -0.0047            0.0003             -0.0012            2.001     2.010     -2.070
H21   -0.0187            0.0201             -0.0048            -3.738    2.351     2.298
H22   0.0269             -0.0021            -0.0161            -4.275    -0.384    6.070
H23   -0.0020            -0.0010            0.0009             -1.054    -3.568    7.008
H24   -0.0040            -0.0051            0.0076             2.645     -5.927    5.929
H25   -0.0027            -0.0012            0.0024             4.990     -3.574    5.470
H26   0.0168             0.0145             0.0120             3.038     -6.884    1.411
H27   -0.0351            0.0288             -0.0146            5.923     -7.021    2.789
H28   -0.0227            0.0035             0.0133             3.311     -1.363    0.561

O=C(O)Cc1ccnc(OC(F)(F)F)n1:

Energy above the relaxed shape: 0.0141 hartree

atom  Fx (hartree/bohr)  Fy (hartree/bohr)  Fz (hartree/bohr)  x (bohr)  y (bohr)  z (bohr)
O1    0.0169             -0.0204            0.0212             4.137     2.659     3.770
C2    -0.0407            0.0339             -0.0441            3.282     4.259     2.491
O3    0.0000             -0.0196            0.0084             4.243     6.649     2.217
C4    0.0105             0.0086             0.0643             0.779     4.027     0.839
C5    -0.0035            -0.0108            0.0368             -0.119    1.387     0.666
C6    0.0090             0.0305             -0.0311            -0.727    -0.120    2.841
C7    -0.0054            -0.0015            0.0165             -1.565    -2.496    2.326
N8    0.0003             -0.0001            -0.0338            -1.829    -3.428    0.029
C9    0.0090             -0.0203            -0.0271            -1.190    -1.852    -1.778
O10   -0.0039            0.0137             0.0383             -1.176    -2.678    -4.346
C11   -0.0139            -0.0086            -0.0085            -2.014    -5.024    -4.844
F12   -0.0051            -0.0012            0.0004             -1.905    -5.258    -7.338
F13   -0.0069            0.0025             0.0051             -0.564    -6.834    -3.887
F14   0.0236             -0.0002            -0.0055            -4.448    -5.382    -4.109
N15   -0.0044            -0.0035            -0.0228            -0.316    0.470     -1.612
H16   -0.0012            0.0033             -0.0029            5.712     6.677     3.313
H17   0.0121             -0.0091            -0.0100            -0.643    5.211     1.881
H18   0.0048             0.0119             -0.0299            1.088     4.829     -0.932
H19   0.0007             -0.0018            0.0090             -0.548    0.684     4.680
H20   -0.0019            -0.0074            0.0155             -2.127    -3.772    3.765